A relaxed molecule, calculated positions (Å). Atoms in no particular order

26
C9H14OS2
H -2.712 -3.183 -0.636
C 1.442 2.207 -0.602
C -0.848 2.315 0.395
H 0.513 1.568 2.665
H -0.747 3.393 0.519
H -1.517 1.938 1.170
C 0.472 -2.150 0.674
C -0.094 -2.113 -0.570
H -2.716 -4.014 -2.222
C 1.135 1.955 1.858
H -2.428 -2.253 -2.145
S -0.521 -3.534 -1.524
H 1.180 -0.670 2.151
H 0.691 -3.073 1.191
H 1.576 3.279 -0.461
H 1.018 2.042 -1.592
C 0.384 0.152 0.321
C 0.735 -0.851 1.186
H 1.218 3.035 1.982
O 0.009 -3.368 -2.895
C -2.285 -3.205 -1.637
H 2.133 1.526 1.954
C 0.528 1.647 0.492
S -0.282 -0.498 -1.135
H -1.309 2.126 -0.574
H 2.421 1.727 -0.569

Bonds of each atom but hydrogen, with their lengths:
C2: H15 1.090, H16 1.090, C23 1.532, H26 1.091
C3: H5 1.090, H6 1.091, C23 1.533, H25 1.090
C7: C8 1.367, H14 1.080, C18 1.421
C8: C7 1.367, S12 1.764, S24 1.721
C10: H4 1.090, H19 1.090, H22 1.091, C23 1.526
S12: C8 1.764, O20 1.479, C21 1.798
C17: C18 1.370, C23 1.512, S24 1.728
C18: C7 1.421, H13 1.078, C17 1.370
O20: S12 1.479
C21: H1 1.088, H9 1.087, H11 1.088, S12 1.798
C23: C2 1.532, C3 1.533, C10 1.526, C17 1.512
S24: C8 1.721, C17 1.728

Double bond: S12=O20
Aromatic bonds: C7:C8, C7:C18, C8:S24, C17:C18, C17:S24

SMILES: C[S@@](=O)c1ccc(C(C)(C)C)s1

Atoms in the order of the SMILES: C21, S12, O20, C8, C7, C18, C17, C23, C10, C3, C2, S24